**Computed isomers (gas phase, 298.15 K, ±0.2 kcal/mol)**

C10H14OS2:

isomer: enthalpy above the lowest of these (kcal/mol)
- C[S@](=O)[C@H]1CC[C@@H](c2cccs2)C1: 0.7
- C[S@](=O)[C@@H]1CC[C@@H](c2cccs2)C1: 0.4
- C[S@](=O)[C@@H]1CC[C@H](c2cccs2)C1: 0.4
- C[S@](=O)[C@H]1CC[C@H](c2cccs2)C1: 0.0

C11H14S:

- CC[C@H]1C[C@H]1/C=C\c1cccs1: 0.8
- CC[C@H]1C[C@@H]1/C=C\c1cccs1: 0.5
- CC[C@H]1C[C@@H]1/C=C/c1cccs1: 0.4
- CC[C@H]1C[C@H]1/C=C/c1cccs1: 0.0